Enthalpies of isomers, calculated (gas phase, 298.15 K, from a machine-learned potential, ±1.2 kJ/mol)

C11H11FO3

isomer	enthalpy above the lowest of these (kJ/mol)
COc1ccc([C@H](O)/C=C/C(=O)F)cc1	0
COc1ccc([C@H](O)/C=C\C(=O)F)cc1	7

C8H13N5O9S2

isomer	enthalpy above the lowest of these (kJ/mol)
CO[C@]1(N)CO[C@](S(C)(=O)=O)(S(N)(=O)=O)[C@H]1C(=O)Oc1nnno1	0
CO[C@]1(N)CO[C@@](S(C)(=O)=O)(S(N)(=O)=O)[C@H]1C(=O)Oc1nnno1	3
CO[C@]1(N)CO[C@@](S(C)(=O)=O)(S(N)(=O)=O)[C@@H]1C(=O)Oc1nnno1	13
CO[C@]1(N)CO[C@](S(C)(=O)=O)(S(N)(=O)=O)[C@@H]1C(=O)Oc1nnno1	17

C3H4ClNO

isomer	enthalpy above the lowest of these (kJ/mol)
O=C[C@H]1N[C@@H]1Cl	0
ClC1=NOCC1	46